## Electron affinities of radicals, computed (isolated molecules, 298.15 K, ±0.5 kcal/mol)

radical: anion; electron affinity (kcal/mol)
- [CH2]C(=O)CC(=O)OCCc1ccccc1: [CH2-]C(=O)CC(=O)OCCc1ccccc1; 54.1
- CC(=O)[CH]C(=O)OCCc1ccccc1: CC(=O)[CH-]C(=O)OCCc1ccccc1; 65.3
- [CH2]C(=O)c1c[nH]c(CO)n1: [CH2-]C(=O)c1c[nH]c(CO)n1; 43.6
- CC(=O)C1=C[N]C(CO)=N1: CC(=O)c1c[n-]c(CO)n1; 78.7
- CC(=O)c1c[nH]c(C[O])n1: CC(=O)c1c[nH]c(C[O-])n1; 66.3
- C=CC1CCC[C](C(=O)O)C1: C=CC1CCC[C-](C(=O)O)C1; 37.9
- C=CC1CCCC(C([O])=O)C1: C=CC1CCCC(C(=O)[O-])C1; 80.4
- COC(CP(C)C)=NC[CH]C#N: COC(CP(C)C)=NC[CH-]C#N; 42.3
- COCC=CC=C[CH]C(=O)O: COCC=CC=C[CH-]C(=O)O; 48.8
- COCC=CC=CCC([O])=O: COCC=CC=CCC(=O)[O-]; 83.7
- COC(=O)[CH]C(N)CO: COC(=O)[CH-]C(N)CO; 47.7
- COC(=O)CC([NH])CO: COC(=O)CC([NH-])CO; 36.6
- COC(=O)CC(N)C[O]: COC(=O)CC(N)C[O-]; 51.4
- c1ccc(C2CC[N]2)cc1: c1ccc(C2CC[N-]2)cc1; 22.5
- C=C[C](C=O)CO: C=C[C-](C=O)CO; 52.6
- C=CC(C=O)C[O]: C=CC(C=O)C[O-]; 56.7
- CC(=O)C(=O)[CH]C(=O)O: CC(=O)C(=O)[CH-]C(=O)O; 84.5
- CC(=O)C(=O)CC([O])=O: CC(=O)C(=O)CC(=O)[O-]; 95.7
- [CH2]C(=O)Cc1ccc(-c2ccc(N)cc2)[nH]1: [CH2-]C(=O)Cc1ccc(-c2ccc(N)cc2)[nH]1; 57.1
- CC(=O)[CH]c1ccc(-c2ccc(N)cc2)[nH]1: CC(=O)[CH-]c1ccc(-c2ccc(N)cc2)[nH]1; 42.7
- CC(=O)Cc1ccc(-c2ccc([NH])cc2)[nH]1: CC(=O)Cc1ccc(-c2ccc([NH-])cc2)[nH]1; 41.4
- CC(=O)CC1=CC=C(c2ccc(N)cc2)[N]1: CC(=O)Cc1ccc(-c2ccc(N)cc2)[n-]1; 53.6